## Tautomers (calculated, gas phase, 298.15 K, machine-learned potential, ±0.02 eV)

| tautomer A | tautomer B | ΔH (A to B) (eV) | ΔG (A to B) (eV) | B at equilibrium (%) |
| --- | --- | --- | --- | --- |
| Fc1ccc2c(c1)NC(=Cc1ccccc1)C=C2 | Fc1ccc2ccc(Cc3ccccc3)nc2c1 | -0.457 | -0.448 | >99 |
| Fc1ccc2ccc(=S)cc-2[nH]1 | Fc1ccc2ccc(S)cc2n1 | -0.989 | -1.002 | >99 |
| Fc1ccc2c(n1)CC(=S)C=C2 | Fc1ccc2ccc(S)cc2n1 | -0.739 | -0.737 | >99 |